Reaction energies, calculated (gas phase, 298.15 K, ±0.7 kcal/mol)

reaction                                                                                       type                                             reaction enthalpy (kcal/mol)  Gibbs energy of reaction (kcal/mol)
NC(=O)c1ccncc1S + O[N+](=O)[O-] (nitric acid) = NC(=O)c1cc([N+](=O)[O-])ncc1S + O (water)      nitration of the aromatic ring with nitric acid  -28.4                         -27.0
NC(=O)c1ccncc1S + C (methane) = Cc1ccncc1S + NC=O (formamide)                                  exchange of groups with methane                  6.2                           3.3
NC(=O)c1cnccc1C=O + O[N+](=O)[O-] (nitric acid) = NC(=O)c1cncc([N+](=O)[O-])c1C=O + O (water)  nitration of the aromatic ring with nitric acid  -22.2                         -20.2
NC(=O)c1cnccc1C=O + [H][H] (hydrogen) = NC(=O)c1cnccc1CO                                       hydrogenation of the C=O bond                    -20.9                         -11.5